Conformers, computed (gas phase, atoms numbered as in the SMILES, hydrogens last, ±0.004 eV)

NC(=O)c1ccc(/C=C/[C@H]2SCC[C@H]3c4cn[nH]c4CC[C@@H]23)nc1

| conformer | shape | energy above the lowest (eV) |
| --- | --- | --- |
| 1 | H25-N1-C2-O3 -9°; N1-C2-C4-C5 -166°; C6-C7-C8-C9 -180°; C8-C9-C10-S11 -2°; C9 on C10 equatorial; C15 on C14 equatorial; C21 on C22 axial | 0.000 |
| 2 | H25-N1-C2-O3 -9°; N1-C2-C4-C5 -165°; C6-C7-C8-C9 179°; C8-C9-C10-S11 127°; C9 on C10 equatorial; C15 on C14 equatorial; C21 on C22 axial | 0.017 |
| 3 | H25-N1-C2-O3 -159°; N1-C2-C4-C5 20°; C6-C7-C8-C9 179°; C8-C9-C10-S11 -1°; C9 on C10 equatorial; C15 on C14 equatorial; C21 on C22 axial | 0.023 |
| 4 | H25-N1-C2-O3 10°; N1-C2-C4-C5 -19°; C6-C7-C8-C9 178°; C8-C9-C10-S11 125°; C9 on C10 equatorial; C15 on C14 equatorial; C21 on C22 axial | 0.048 |
| 5 | H25-N1-C2-O3 -9°; N1-C2-C4-C5 -163°; C6-C7-C8-C9 -12°; C8-C9-C10-S11 -5°; C9 on C10 equatorial; C15 on C14 equatorial; C21 on C22 axial | 0.062 |

NC(=O)c1ccc(/C=C/[C@H]2SCC[C@@H]3c4cn[nH]c4CC[C@@H]23)nc1

| conformer | shape | energy above the lowest (eV) |
| --- | --- | --- |
| 1 | H25-N1-C2-O3 159°; N1-C2-C4-C5 -20°; C6-C7-C8-C9 -178°; C8-C9-C10-S11 8°; C9 on C10 axial; C15 on C14 equatorial; C21 on C22 equatorial | 0.000 |
| 2 | H25-N1-C2-O3 9°; N1-C2-C4-C5 -19°; C6-C7-C8-C9 -177°; C8-C9-C10-S11 11°; C9 on C10 axial; C15 on C14 equatorial; C21 on C22 equatorial | 0.000 |
| 3 | H25-N1-C2-O3 9°; N1-C2-C4-C5 166°; C6-C7-C8-C9 -13°; C8-C9-C10-S11 7°; C9 on C10 axial; C15 on C14 equatorial; C21 on C22 equatorial | 0.034 |
| 4 | H25-N1-C2-O3 -159°; N1-C2-C4-C5 21°; C6-C7-C8-C9 -14°; C8-C9-C10-S11 7°; C9 on C10 axial; C15 on C14 equatorial; C21 on C22 equatorial | 0.076 |
| 5 | H25-N1-C2-O3 9°; N1-C2-C4-C5 -19°; C6-C7-C8-C9 10°; C8-C9-C10-S11 -118°; C9 on C10 axial; C15 on C14 equatorial; C21 on C22 equatorial | 0.123 |

NC(=O)c1ccc(/C=C\[C@H]2SCC[C@H]3c4cn[nH]c4CC[C@H]23)nc1

| conformer | shape | energy above the lowest (eV) |
| --- | --- | --- |
| 1 | H25-N1-C2-O3 9°; N1-C2-C4-C5 163°; C6-C7-C8-C9 51°; C8-C9-C10-S11 -94°; C9 on C10 equatorial; C15 on C14 equatorial; C21 on C22 equatorial | 0.000 |
| 2 | H25-N1-C2-O3 9°; N1-C2-C4-C5 -21°; C6-C7-C8-C9 57°; C8-C9-C10-S11 -93°; C9 on C10 equatorial; C15 on C14 equatorial; C21 on C22 equatorial | 0.008 |
| 3 | H25-N1-C2-O3 -8°; N1-C2-C4-C5 -163°; C6-C7-C8-C9 137°; C8-C9-C10-S11 -52°; C9 on C10 equatorial; C15 on C14 equatorial; C21 on C22 equatorial | 0.071 |
| 4 | H25-N1-C2-O3 -8°; N1-C2-C4-C5 -163°; C6-C7-C8-C9 132°; C8-C9-C10-S11 -51°; C9 on C10 equatorial; C15 on C14 equatorial; C21 on C22 equatorial | 0.072 |
| 5 | H25-N1-C2-O3 -10°; N1-C2-C4-C5 21°; C6-C7-C8-C9 -165°; C8-C9-C10-S11 118° | 0.078 |

CC(=O)O[C@H]1C(=O)N[C@H]1c1cccs1

| conformer | shape | energy above the lowest (eV) |
| --- | --- | --- |
| 1 | C1-C2-O4-C5 175°; C2-O4-C5-C6 -178°; N8-C9-C10-C11 -164° | 0.000 |
| 2 | C1-C2-O4-C5 175°; C2-O4-C5-C6 -179°; N8-C9-C10-C11 -166° | 0.000 |
| 3 | C1-C2-O4-C5 175°; C2-O4-C5-C6 -178°; N8-C9-C10-C11 31° | 0.031 |

CC(=O)O[C@H]1C(=O)N[C@@H]1c1cccs1

| conformer | shape | energy above the lowest (eV) |
| --- | --- | --- |
| 1 | C1-C2-O4-C5 -177°; C2-O4-C5-C6 -170°; N8-C9-C10-C11 161° | 0.000 |
| 2 | C1-C2-O4-C5 -177°; C2-O4-C5-C6 -171°; N8-C9-C10-C11 -16° | 0.019 |
| 3 | C1-C2-O4-C5 175°; C2-O4-C5-C6 -44°; N8-C9-C10-C11 -19° | 0.024 |

CC(=O)OC[C@H](CF)N=O

| conformer | shape | energy above the lowest (eV) |
| --- | --- | --- |
| 1 | C1-C2-O4-C5 -178°; C2-O4-C5-C6 -78°; O4-C5-C6-C7 -57°; C5-C6-C7-F8 -56°; C5-C6-N9-O10 -2° | 0.000 |
| 2 | C1-C2-O4-C5 -179°; C2-O4-C5-C6 80°; O4-C5-C6-C7 -177°; C5-C6-C7-F8 177°; C5-C6-N9-O10 -111° | 0.005 |
| 3 | C1-C2-O4-C5 -180°; C2-O4-C5-C6 -177°; O4-C5-C6-C7 -177°; C5-C6-C7-F8 61°; C5-C6-N9-O10 -131° | 0.046 |
| 4 | C1-C2-O4-C5 -179°; C2-O4-C5-C6 -93°; O4-C5-C6-C7 63°; C5-C6-C7-F8 174°; C5-C6-N9-O10 -88° | 0.047 |
| 5 | C1-C2-O4-C5 -179°; C2-O4-C5-C6 -180°; O4-C5-C6-C7 50°; C5-C6-C7-F8 169°; C5-C6-N9-O10 -110° | 0.056 |